**Calculated deprotonation enthalpies (gas phase, 298.15 K, machine-learned potential, ±1.9 kJ/mol)**

C=CCCC(=O)C=CS

ion formed: atom | deprotonation enthalpy (kJ/mol)
- C=CCCC(=O)C=C[S-]: S | 1382

C1CCNCNCC1

- C1CC[N-]CNCC1: N | 1612

CC(O)(O)CC#N

- CC([O-])(O)CC#N: O | 1466
- CC(O)(O)[CH-]C#N: C | 1512